Heats of reaction (computed, isolated molecules, 298.15 K, ±4 kJ/mol):

{"reaction": "OC(c1nnc2c(n1)OCCCN2)c1ncno1 + C (methane) -> Cc1nnc2c(n1)OCCCN2 + OCc1ncno1", "type": "exchange of groups with methane", "reaction_enthalpy_kj_per_mol": 16, "gibbs_energy_of_reaction_kj_per_mol": 1}
{"reaction": "OC(c1nncs1)C1CCC(NCn2cccn2)S1 + C (methane) -> Cc1nncs1 + OCC1CCC(NCn2cccn2)S1", "type": "exchange of groups with methane", "reaction_enthalpy_kj_per_mol": 53, "gibbs_energy_of_reaction_kj_per_mol": 32}
{"reaction": "OC1(C(F)F)CCC1 + C (methane) -> CC1(O)CCC1 + FCF", "type": "exchange of groups with methane", "reaction_enthalpy_kj_per_mol": 33, "gibbs_energy_of_reaction_kj_per_mol": 25}